Cube of single atoms of C and F, C17F2, calculated

Start (Å):
C -0.02 0.05 -0.00
C 1.30 -0.04 -0.13
C 2.44 0.03 -0.10
C 2.70 1.08 -0.05
C 2.68 2.44 -0.05
C 1.75 2.64 0.19
C 0.49 2.72 -0.05
C 0.05 1.81 0.07
C 0.02 0.01 2.00
C 1.75 -0.03 2.68
C 2.77 0.46 2.76
C 2.64 1.70 2.60
C 2.44 2.67 2.54
C 1.20 2.63 2.80
C 0.01 2.53 2.59
C 0.05 1.24 2.73
F 2.75 0.10 1.30
C 2.66 2.66 1.35
F 0.05 2.60 1.24

Relaxed: C17F2
Energy released: 1517 kcal/mol, ±2%

Relaxed positions (Å):
C 1.02 1.36 -2.90
C 1.85 0.41 -2.85
C 2.86 -0.19 -2.12
C 2.73 0.07 -0.80
C 2.30 0.61 0.25
C 0.58 1.99 0.22
C 0.17 2.37 -0.91
C 0.03 1.78 -2.11
C 1.43 2.16 5.84
C 2.37 1.41 5.60
C 2.95 0.77 4.51
C 2.61 0.88 3.33
C 1.60 1.52 2.49
C 0.79 2.26 3.29
C -0.20 3.11 3.85
C 0.64 2.60 4.72
F 3.70 -1.09 -2.63
C 1.53 1.40 1.06
F -1.23 3.87 3.60